Heats of reaction, computed (isolated molecules, 298.15 K, ±0.7 kcal/mol)

reaction: type | heat of reaction (kcal/mol) | Gibbs energy of reaction (kcal/mol)
- O=c1ccn(CCO)cc1 + nitric acid, O[N+](=O)[O-] = O=c1ccn(CCO)cc1[N+](=O)[O-] + water, O: nitration of the aromatic ring with nitric acid | -24.5 | -23.1
- O=c1ccn(CCO)cc1 + methane, C = ethanol, CCO + Cn1ccc(=O)cc1: exchange of groups with methane | 5.1 | 2.5
- O=c1ccn(CCO)cc1 + chlorine, ClCl = O=c1ccn(CC(O)Cl)cc1 + hydrogen chloride, Cl: chlorination of a saturated carbon | -32.7 | -32.0
- O=c1ccn(CCO)cc1 = C=Cn1ccc(=O)cc1 + water, O: loss of water | 7.5 | -3.5
- O=c1ccn(CCl)cc1 + water, O = O=c1ccn(CO)cc1 + hydrogen chloride, Cl: exchange of chlorine for hydroxyl | 3.6 | 3.8
- O=c1ccn(CCl)cc1 + nitric acid, O[N+](=O)[O-] = O=c1ccn(CCl)c([N+](=O)[O-])c1 + water, O: nitration of the aromatic ring with nitric acid | -20.2 | -18.5
- O=c1ccn(CCl)cc1 + chlorine, ClCl = O=c1ccn(CCl)c(Cl)c1 + hydrogen chloride, Cl: chlorination of the aromatic ring | -26.2 | -25.4
- O=c1ccn(CCl)cc1 + nitric acid, O[N+](=O)[O-] = O=c1ccn(CCl)cc1[N+](=O)[O-] + water, O: nitration of the aromatic ring with nitric acid | -23.0 | -21.6
- O=c1ccn(Cc2ccccc2)cc1 + nitric acid, O[N+](=O)[O-] = O=c1ccn(Cc2cccc([N+](=O)[O-])c2)cc1 + water, O: nitration of the aromatic ring with nitric acid | -29.6 | -27.9
- O=c1ccn(Cc2ccccc2)cc1 + chlorine, ClCl = O=c1ccn(Cc2cccc(Cl)c2)cc1 + hydrogen chloride, Cl: chlorination of the aromatic ring | -29.1 | -28.3
- O=c1ccn(Cc2ccccc2)cc1 + chlorine, ClCl = O=c1ccn(C(Cl)c2ccccc2)cc1 + hydrogen chloride, Cl: chlorination of a saturated carbon | -28.1 | -27.4
- O=c1ccn(Cc2ccccc2)cc1 + nitric acid, O[N+](=O)[O-] = O=c1ccn(Cc2ccccc2[N+](=O)[O-])cc1 + water, O: nitration of the aromatic ring with nitric acid | -28.3 | -26.3
- O=c1ccn(F)cc1 + nitric acid, O[N+](=O)[O-] = O=c1ccn(F)cc1[N+](=O)[O-] + water, O: nitration of the aromatic ring with nitric acid | -21.8 | -20.8
- O=c1ccn(F)cc1 + chlorine, ClCl = O=c1ccn(F)cc1Cl + hydrogen chloride, Cl: chlorination of the aromatic ring | -26.0 | -25.6
- O=c1ccn(F)cc1 + nitric acid, O[N+](=O)[O-] = O=c1ccn(F)c([N+](=O)[O-])c1 + water, O: nitration of the aromatic ring with nitric acid | -18.3 | -16.8
- O=c1ccn(F)cc1 + chlorine, ClCl = O=c1ccn(F)c(Cl)c1 + hydrogen chloride, Cl: chlorination of the aromatic ring | -24.4 | -23.7